# Tautomers, computed (gas phase, 298.15 K, ±0.6 kcal/mol)

{"tautomer_a": "NC(=O)c1ccc2c(c1)C(=S)C=CC2", "tautomer_b": "NC(=O)c1ccc2cccc(S)c2c1", "delta_h_a_to_b_kcal_per_mol": -14.4, "delta_g_a_to_b_kcal_per_mol": -14.3, "b_at_equilibrium": ">99"}
{"tautomer_a": "NC(=O)C1C=CC2=CC=CC(=S)C2=C1", "tautomer_b": "NC(=O)c1ccc2cccc(S)c2c1", "delta_h_a_to_b_kcal_per_mol": -36.4, "delta_g_a_to_b_kcal_per_mol": -36.2, "b_at_equilibrium": ">99"}
{"tautomer_a": "N=C(O)c1ccc2c(c1)C(=S)C=CC2", "tautomer_b": "NC(=O)c1ccc2cccc(S)c2c1", "delta_h_a_to_b_kcal_per_mol": -26.4, "delta_g_a_to_b_kcal_per_mol": -26.6, "b_at_equilibrium": ">99"}
{"tautomer_a": "N=C(O)C1C=CC2=CC=CC(=S)C2=C1", "tautomer_b": "NC(=O)c1ccc2cccc(S)c2c1", "delta_h_a_to_b_kcal_per_mol": -48.8, "delta_g_a_to_b_kcal_per_mol": -48.9, "b_at_equilibrium": ">99"}
{"tautomer_a": "N=C(O)c1cccc2ccc(C(=O)O)cc12", "tautomer_b": "NC(=O)c1cccc2ccc(C(=O)O)cc12", "delta_h_a_to_b_kcal_per_mol": -11.9, "delta_g_a_to_b_kcal_per_mol": -12.1, "b_at_equilibrium": ">99"}
{"tautomer_a": "N=C(O)C1C=CC=c2ccc(=C3CC3)cc21", "tautomer_b": "NC(=O)c1cccc2ccc(C3CC3)cc12", "delta_h_a_to_b_kcal_per_mol": -60.6, "delta_g_a_to_b_kcal_per_mol": -59.8, "b_at_equilibrium": ">99"}
{"tautomer_a": "N=C(O)c1cccc2ccc(C3CC3)cc12", "tautomer_b": "NC(=O)c1cccc2ccc(C3CC3)cc12", "delta_h_a_to_b_kcal_per_mol": -12.0, "delta_g_a_to_b_kcal_per_mol": -12.2, "b_at_equilibrium": ">99"}
{"tautomer_a": "NC(=O)C1C=CC=c2ccc(=C3CC3)cc21", "tautomer_b": "NC(=O)c1cccc2ccc(C3CC3)cc12", "delta_h_a_to_b_kcal_per_mol": -47.0, "delta_g_a_to_b_kcal_per_mol": -46.0, "b_at_equilibrium": ">99"}
{"tautomer_a": "NC(O)=c1cccc2ccc(=C3CC3)cc12", "tautomer_b": "NC(=O)c1cccc2ccc(C3CC3)cc12", "delta_h_a_to_b_kcal_per_mol": -57.7, "delta_g_a_to_b_kcal_per_mol": -57.3, "b_at_equilibrium": ">99"}
{"tautomer_a": "N=C(O)c1cccc2ccc(CO)cc12", "tautomer_b": "NC(=O)c1cccc2ccc(CO)cc12", "delta_h_a_to_b_kcal_per_mol": -12.0, "delta_g_a_to_b_kcal_per_mol": -12.3, "b_at_equilibrium": ">99"}
{"tautomer_a": "N=C(O)c1cccc2ccc(F)cc12", "tautomer_b": "NC(=O)c1cccc2ccc(F)cc12", "delta_h_a_to_b_kcal_per_mol": -11.9, "delta_g_a_to_b_kcal_per_mol": -12.2, "b_at_equilibrium": ">99"}
{"tautomer_a": "NC(=O)c1cccc2c1CC(=O)C=C2", "tautomer_b": "NC(=O)c1cccc2ccc(O)cc12", "delta_h_a_to_b_kcal_per_mol": -9.6, "delta_g_a_to_b_kcal_per_mol": -9.0, "b_at_equilibrium": ">99"}
{"tautomer_a": "NC(=O)C1C=CC=C2C=CC(=O)C=C21", "tautomer_b": "NC(=O)c1cccc2ccc(O)cc12", "delta_h_a_to_b_kcal_per_mol": -31.4, "delta_g_a_to_b_kcal_per_mol": -30.4, "b_at_equilibrium": ">99"}
{"tautomer_a": "N=C(O)c1cccc2ccc(O)cc12", "tautomer_b": "NC(=O)c1cccc2ccc(O)cc12", "delta_h_a_to_b_kcal_per_mol": -12.2, "delta_g_a_to_b_kcal_per_mol": -12.5, "b_at_equilibrium": ">99"}
{"tautomer_a": "NC(O)=c1cccc2c1=CC(=O)C=C2", "tautomer_b": "NC(=O)c1cccc2ccc(O)cc12", "delta_h_a_to_b_kcal_per_mol": -36.3, "delta_g_a_to_b_kcal_per_mol": -36.1, "b_at_equilibrium": ">99"}